Relaxed molecules, computed positions (Å). Atoms in no particular order

25
C11H14
H -1.546 -2.934 -1.481
C 2.446 1.911 0.749
C -0.903 -0.988 0.365
C 0.010 1.258 0.121
C -0.626 -3.123 -0.929
H -1.442 2.833 0.011
H -3.044 -1.116 0.442
H 0.238 -2.676 0.993
H 0.199 -2.713 -1.509
H 2.415 0.782 -1.161
C -2.192 -0.455 0.348
H 1.182 -0.541 0.268
H -3.383 1.322 0.213
H 0.883 3.227 -0.079
C 2.407 1.777 -0.741
C 0.183 -0.122 0.250
H 2.971 2.754 1.172
C -1.288 1.765 0.106
H 2.481 1.007 1.339
H 2.906 2.528 -1.334
C -2.382 0.914 0.219
C -0.688 -2.474 0.453
C 1.163 2.186 0.007
H -1.497 -2.922 1.031
H -0.489 -4.201 -0.851

Bonds of each atom but hydrogen, with their lengths:
C2: C15 1.497, H17 1.079, H19 1.080, C23 1.507
C3: C11 1.395, C16 1.394, C22 1.504
C4: C16 1.397, C18 1.394, C23 1.484
C5: H1 1.089, H9 1.089, C22 1.528, H25 1.089
C11: C3 1.395, H7 1.082, C21 1.388
C15: C2 1.497, H10 1.080, H20 1.079, C23 1.508
C16: C3 1.394, C4 1.397, H12 1.083
C18: C4 1.394, H6 1.083, C21 1.391
C21: C11 1.388, H13 1.081, C18 1.391
C22: C3 1.504, C5 1.528, H8 1.091, H24 1.091
C23: C2 1.507, C4 1.484, H14 1.081, C15 1.508

Aromatic bonds: C3:C11, C3:C16, C4:C16, C4:C18, C11:C21, C18:C21

SMILES: CCc1cccc(C2CC2)c1

Atoms in the order of the SMILES: C5, C22, C3, C11, C21, C18, C4, C23, C2, C15, C16

23
C6H12O4S
C 1.514 1.010 0.138
O 1.622 -1.093 -1.085
H 2.349 1.380 -0.465
H -0.781 2.952 -1.110
H -1.687 0.322 0.259
C 0.180 2.761 -0.641
C 0.451 -1.048 1.062
H -2.670 -0.827 1.233
O -0.996 -1.319 -1.859
H 1.592 1.416 1.152
H 0.977 3.125 -1.296
C 1.581 -0.504 0.183
H 0.326 -2.958 0.047
H -3.276 -0.242 -0.344
H 2.509 -0.778 0.691
O 0.187 -0.542 2.129
H 0.765 -0.952 -1.529
O 0.284 1.369 -0.448
H 0.233 3.296 0.312
H -0.816 -2.725 1.413
C -0.319 -2.252 0.568
C -2.391 -0.507 0.229
S -1.635 -1.880 -0.638

Bonds of each atom but hydrogen, with their lengths:
C1: H3 1.094, H10 1.095, C12 1.516, O18 1.409
O2: C12 1.399, H17 0.975
C6: H4 1.086, H11 1.094, O18 1.409, H19 1.094
C7: C12 1.531, O16 1.210, C21 1.512
O9: S23 1.488
C12: C1 1.516, O2 1.399, C7 1.531, H15 1.093
O16: C7 1.210
O18: C1 1.409, C6 1.409
C21: C7 1.512, H13 1.089, H20 1.088, S23 1.823
C22: H5 1.088, H8 1.090, H14 1.087, S23 1.791
S23: O9 1.488, C21 1.823, C22 1.791

Double bonds: C7=O16, O9=S23

C12 [C@H]: H15, O2, C7 anticlockwise seen from C1

SMILES: COC[C@H](O)C(=O)C[S@@](C)=O

Atoms in the order of the SMILES: C6, O18, C1, C12, O2, C7, O16, C21, S23, C22, O9